Bond dissociation enthalpies (calculated, gas phase, 298.15 K, ±0.5 kcal/mol):

C=Cc1cncc(C(C)C)c1:

| bond | radicals formed | bond dissociation enthalpy (kcal/mol) |
| --- | --- | --- |
| C-C | [CH]=C + CC(C)c1c[c]cnc1 | 116.1 |
| C-C | C=Cc1c[c]cnc1 + C[CH]C | 101.5 |
| C-C | C=Cc1cncc([CH]C)c1 + [CH3] | 76.7 |
| C-H | [CH]=Cc1cncc(C(C)C)c1 + [H] | 111.0 |
| C-H | C=[C]c1cncc(C(C)C)c1 + [H] | 103.5 |
| C-H | C=Cc1[c]ncc(C(C)C)c1 + [H] | 106.4 |
| C-H | C=Cc1cn[c]c(C(C)C)c1 + [H] | 106.6 |
| C-H | C=Cc1cncc([C](C)C)c1 + [H] | 87.2 |
| C-H | [CH2]C(C)c1cncc(C=C)c1 + [H] | 101.6 |
| C-H | C=Cc1[c]c(C(C)C)cnc1 + [H] | 110.9 |

C=Cc1cncc(C(N)=O)c1:

| bond | radicals formed | bond dissociation enthalpy (kcal/mol) |
| --- | --- | --- |
| C-C | [CH]=C + NC(=O)c1c[c]cnc1 | 116.8 |
| C-C | C=Cc1c[c]cnc1 + N[C]=O | 100.6 |
| C-N | C=Cc1cncc([C]=O)c1 + [NH2] | 98.9 |
| C-H | [CH]=Cc1cncc(C(N)=O)c1 + [H] | 111.3 |
| C-H | C=[C]c1cncc(C(N)=O)c1 + [H] | 103.8 |
| C-H | C=Cc1[c]ncc(C(N)=O)c1 + [H] | 106.8 |
| C-H | C=Cc1cn[c]c(C(N)=O)c1 + [H] | 105.0 |
| N-H | C=Cc1cncc(C([NH])=O)c1 + [H] | 111.1 |
| C-H | C=Cc1[c]c(C(N)=O)cnc1 + [H] | 110.7 |

C=Cc1cncc(C)c1:

| bond | radicals formed | bond dissociation enthalpy (kcal/mol) |
| --- | --- | --- |
| C-C | [CH]=C + Cc1c[c]cnc1 | 116.1 |
| C-C | C=Cc1c[c]cnc1 + [CH3] | 103.8 |
| C-H | [CH]=Cc1cncc(C)c1 + [H] | 111.0 |
| C-H | C=[C]c1cncc(C)c1 + [H] | 103.4 |
| C-H | C=Cc1[c]ncc(C)c1 + [H] | 106.4 |
| C-H | C=Cc1cn[c]c(C)c1 + [H] | 107.0 |
| C-H | [CH2]c1cncc(C=C)c1 + [H] | 90.0 |
| C-H | C=Cc1[c]c(C)cnc1 + [H] | 111.5 |

C=Cc1cncc(C=O)c1:

| bond | radicals formed | bond dissociation enthalpy (kcal/mol) |
| --- | --- | --- |
| C-C | [CH]=C + O=Cc1c[c]cnc1 | 116.7 |
| C-C | C=Cc1c[c]cnc1 + [CH]=O | 98.6 |
| C-H | [CH]=Cc1cncc(C=O)c1 + [H] | 111.3 |
| C-H | C=[C]c1cncc(C=O)c1 + [H] | 103.8 |
| C-H | C=Cc1[c]ncc(C=O)c1 + [H] | 106.6 |
| C-H | C=Cc1cn[c]c(C=O)c1 + [H] | 107.7 |
| C-H | C=Cc1cncc([C]=O)c1 + [H] | 91.3 |
| C-H | C=Cc1[c]c(C=O)cnc1 + [H] | 114.0 |